Bond strengths, computed (isolated molecules, 298.15 K, from a machine-learned potential, ±0.6 kcal/mol):

CP(C)(=O)c1cccc(CC(=O)O)c1

| bond | radicals formed | bond dissociation enthalpy (kcal/mol) |
| --- | --- | --- |
| C-P | [CH3] + C[P](=O)c1cccc(CC(=O)O)c1 | 85.4 |
| C-P | C[P](C)=O + O=C(O)Cc1c[c]ccc1 | 97.5 |
| C-C | CP(C)(=O)c1c[c]ccc1 + [CH2]C(=O)O | 98.3 |
| C-C | [CH2]c1cccc(P(C)(C)=O)c1 + O=[C]O | 79.8 |
| C-O | CP(C)(=O)c1cccc(C[C]=O)c1 + [OH] | 108.9 |
| C-H | [CH2]P(C)(=O)c1cccc(CC(=O)O)c1 + [H] | 102.9 |
| C-H | CP(C)(=O)c1[c]ccc(CC(=O)O)c1 + [H] | 111.8 |
| C-H | CP(C)(=O)c1c[c]cc(CC(=O)O)c1 + [H] | 112.8 |
| C-H | CP(C)(=O)c1cc[c]c(CC(=O)O)c1 + [H] | 112.7 |
| C-H | CP(C)(=O)c1cccc([CH]C(=O)O)c1 + [H] | 83.7 |
| O-H | CP(C)(=O)c1cccc(CC([O])=O)c1 + [H] | 109.4 |
| C-H | CP(C)(=O)c1[c]c(CC(=O)O)ccc1 + [H] | 111.6 |

CP(C)(=O)c1cccc(CCl)c1

| bond | radicals formed | bond dissociation enthalpy (kcal/mol) |
| --- | --- | --- |
| C-P | [CH3] + C[P](=O)c1cccc(CCl)c1 | 85.5 |
| C-P | C[P](C)=O + ClCc1c[c]ccc1 | 97.2 |
| C-C | CP(C)(=O)c1c[c]ccc1 + [CH2]Cl | 100.7 |
| C-Cl | [CH2]c1cccc(P(C)(C)=O)c1 + [Cl] | 71.4 |
| C-H | [CH2]P(C)(=O)c1cccc(CCl)c1 + [H] | 102.8 |
| C-H | CP(C)(=O)c1[c]ccc(CCl)c1 + [H] | 111.7 |
| C-H | CP(C)(=O)c1c[c]cc(CCl)c1 + [H] | 112.9 |
| C-H | CP(C)(=O)c1cc[c]c(CCl)c1 + [H] | 113.1 |
| C-H | CP(C)(=O)c1cccc([CH]Cl)c1 + [H] | 86.1 |
| C-H | CP(C)(=O)c1[c]c(CCl)ccc1 + [H] | 111.8 |

CP(C)(=O)c1cccc(Cc2ccccc2)c1

| bond | radicals formed | bond dissociation enthalpy (kcal/mol) |
| --- | --- | --- |
| C-P | [CH3] + C[P](=O)c1cccc(Cc2ccccc2)c1 | 85.4 |
| C-P | C[P](C)=O + [c]1cccc(Cc2ccccc2)c1 | 97.7 |
| C-C | CP(C)(=O)c1c[c]ccc1 + [CH2]c1ccccc1 | 91.3 |
| C-C | [CH2]c1cccc(P(C)(C)=O)c1 + [c]1ccccc1 | 91.1 |
| C-H | [CH2]P(C)(=O)c1cccc(Cc2ccccc2)c1 + [H] | 103.0 |
| C-H | CP(C)(=O)c1[c]ccc(Cc2ccccc2)c1 + [H] | 112.0 |
| C-H | CP(C)(=O)c1c[c]cc(Cc2ccccc2)c1 + [H] | 112.4 |
| C-H | CP(C)(=O)c1cc[c]c(Cc2ccccc2)c1 + [H] | 112.4 |
| C-H | CP(C)(=O)c1cccc([CH]c2ccccc2)c1 + [H] | 83.4 |
| C-H | CP(C)(=O)c1cccc(Cc2[c]cccc2)c1 + [H] | 112.7 |
| C-H | CP(C)(=O)c1cccc(Cc2c[c]ccc2)c1 + [H] | 112.6 |
| C-H | CP(C)(=O)c1cccc(Cc2cc[c]cc2)c1 + [H] | 113.0 |
| C-H | CP(C)(=O)c1[c]c(Cc2ccccc2)ccc1 + [H] | 111.5 |

CP(C)(=O)c1cccc(Cl)c1

| bond | radicals formed | bond dissociation enthalpy (kcal/mol) |
| --- | --- | --- |
| C-P | [CH3] + C[P](=O)c1cccc(Cl)c1 | 85.6 |
| C-P | C[P](C)=O + Clc1c[c]ccc1 | 97.0 |
| C-Cl | CP(C)(=O)c1c[c]ccc1 + [Cl] | 96.7 |
| C-H | [CH2]P(C)(=O)c1cccc(Cl)c1 + [H] | 102.9 |
| C-H | CP(C)(=O)c1[c]ccc(Cl)c1 + [H] | 112.4 |
| C-H | CP(C)(=O)c1c[c]cc(Cl)c1 + [H] | 112.9 |
| C-H | CP(C)(=O)c1cc[c]c(Cl)c1 + [H] | 114.5 |
| C-H | CP(C)(=O)c1[c]c(Cl)ccc1 + [H] | 113.1 |

CP(C)(=O)c1cccc(F)c1

| bond | radicals formed | bond dissociation enthalpy (kcal/mol) |
| --- | --- | --- |
| C-P | [CH3] + C[P](=O)c1cccc(F)c1 | 85.6 |
| C-P | C[P](C)=O + Fc1c[c]ccc1 | 96.9 |
| C-F | CP(C)(=O)c1c[c]ccc1 + [F] | 126.2 |
| C-H | [CH2]P(C)(=O)c1cccc(F)c1 + [H] | 102.9 |
| C-H | CP(C)(=O)c1[c]ccc(F)c1 + [H] | 112.5 |
| C-H | CP(C)(=O)c1c[c]cc(F)c1 + [H] | 113.0 |
| C-H | CP(C)(=O)c1cc[c]c(F)c1 + [H] | 115.3 |
| C-H | CP(C)(=O)c1[c]c(F)ccc1 + [H] | 113.8 |

CP(C)(=O)c1cccc(OC(F)(F)F)c1

| bond | radicals formed | bond dissociation enthalpy (kcal/mol) |
| --- | --- | --- |
| C-P | [CH3] + C[P](=O)c1cccc(OC(F)(F)F)c1 | 85.8 |
| C-P | C[P](C)=O + FC(F)(F)Oc1c[c]ccc1 | 97.6 |
| C-O | CP(C)(=O)c1c[c]ccc1 + [O]C(F)(F)F | 110.3 |
| C-O | CP(C)(=O)c1cccc([O])c1 + F[C](F)F | 82.2 |
| C-F | CP(C)(=O)c1cccc(O[C](F)F)c1 + [F] | 127.4 |
| C-H | [CH2]P(C)(=O)c1cccc(OC(F)(F)F)c1 + [H] | 102.9 |
| C-H | CP(C)(=O)c1[c]ccc(OC(F)(F)F)c1 + [H] | 112.6 |
| C-H | CP(C)(=O)c1c[c]cc(OC(F)(F)F)c1 + [H] | 113.2 |
| C-H | CP(C)(=O)c1cc[c]c(OC(F)(F)F)c1 + [H] | 114.6 |
| C-H | CP(C)(=O)c1[c]c(OC(F)(F)F)ccc1 + [H] | 112.7 |

CP(C)(=O)c1cccc(S(C)(=O)=O)c1

| bond | radicals formed | bond dissociation enthalpy (kcal/mol) |
| --- | --- | --- |
| C-P | [CH3] + C[P](=O)c1cccc(S(C)(=O)=O)c1 | 85.7 |
| C-P | C[P](C)=O + CS(=O)(=O)c1c[c]ccc1 | 97.5 |
| C-S | CP(C)(=O)c1c[c]ccc1 + C[S](=O)=O | 82.9 |
| C-S | CP(C)(=O)c1cccc([S](=O)=O)c1 + [CH3] | 72.0 |
| C-H | [CH2]P(C)(=O)c1cccc(S(C)(=O)=O)c1 + [H] | 103.1 |
| C-H | CP(C)(=O)c1[c]ccc(S(C)(=O)=O)c1 + [H] | 112.7 |
| C-H | CP(C)(=O)c1c[c]cc(S(C)(=O)=O)c1 + [H] | 113.2 |
| C-H | CP(C)(=O)c1cc[c]c(S(C)(=O)=O)c1 + [H] | 114.3 |
| C-H | [CH2]S(=O)(=O)c1cccc(P(C)(C)=O)c1 + [H] | 104.3 |
| C-H | CP(C)(=O)c1[c]c(S(C)(=O)=O)ccc1 + [H] | 113.2 |

CP(C)(=O)c1cccc([N+](=O)[O-])c1

| bond | radicals formed | bond dissociation enthalpy (kcal/mol) |
| --- | --- | --- |
| C-P | [CH3] + C[P](=O)c1cccc([N+](=O)[O-])c1 | 85.9 |
| C-P | C[P](C)=O + O=[N+]([O-])c1c[c]ccc1 | 97.5 |
| C-H | [CH2]P(C)(=O)c1cccc([N+](=O)[O-])c1 + [H] | 103.0 |
| C-H | CP(C)(=O)c1[c]ccc([N+](=O)[O-])c1 + [H] | 113.1 |
| C-H | CP(C)(=O)c1c[c]cc([N+](=O)[O-])c1 + [H] | 113.5 |
| C-H | CP(C)(=O)c1cc[c]c([N+](=O)[O-])c1 + [H] | 115.7 |
| C-H | CP(C)(=O)c1[c]c([N+](=O)[O-])ccc1 + [H] | 114.0 |
| C-N | CP(C)(=O)c1c[c]ccc1 + O=[N+][O-] | 73.2 |